Reaction thermochemistry, calculated (isolated molecules, 298.15 K, ±3 kJ/mol):

reaction: reaction enthalpy (kJ/mol); Gibbs energy of reaction (kJ/mol)
NCc1cc(CO)ccn1 + nitric acid, O[N+](=O)[O-] ⇌ NCc1cc(CO)c([N+](=O)[O-])cn1 + water, O: -118.5; -109.1
NCc1cc(CO)ccn1 + nitric acid, O[N+](=O)[O-] ⇌ NCc1nccc(CO)c1[N+](=O)[O-] + water, O: -112.1; -100.5
NCc1cc(CO)ccn1 + methane, C ⇌ methanol, CO + Cc1ccnc(CN)c1: 16.8; 6.8
NCc1cc(CO)ccn1 + chlorine, ClCl ⇌ NCc1cc(CO)cc(Cl)n1 + hydrogen chloride, Cl: -128.8; -127.1
CN(C)C1CC(C(C)(C)C)C(=O)O1 + methane, C ⇌ isobutane, CC(C)C + CC1CC(N(C)C)OC1=O: 17.6; 7.2
CN(C)C1CC(C(C)(C)C)C(=O)O1 + chlorine, ClCl ⇌ CN(CCl)C1CC(C(C)(C)C)C(=O)O1 + hydrogen chloride, Cl: -132.6; -130.7
CN(C)C1CC(C(C)(C)C)C(=O)O1 + chlorine, ClCl ⇌ CN(C)C1CC(C(C)(C)CCl)C(=O)O1 + hydrogen chloride, Cl: -121.8; -120.5
CN(C)C1CC(C(C)(C)C)C(=O)O1 + methane, C ⇌ ethane, CC + CC(C)C1CC(N(C)C)OC1=O: 19.3; 10.6
NC(=O)CCCc1ccco1 + methane, C ⇌ CCCCc1ccco1 + formamide, NC=O: 42.3; 30.7
NC(=O)CCCc1ccco1 + methane, C ⇌ CCCC(N)=O + 2-methylfuran, Cc1ccco1: 15.9; 2.8
NC(=O)CCCc1ccco1 + nitric acid, O[N+](=O)[O-] ⇌ NC(=O)CCCc1cc([N+](=O)[O-])co1 + water, O: -116.9; -110.9
NC(=O)CCCc1ccco1 + water, O ⇌ ammonia, N + O=C(O)CCCc1ccco1: 6.5; 6.7
ON=C(S)Cc1ccco1 + chlorine, ClCl ⇌ ON=C(S)Cc1cc(Cl)co1 + hydrogen chloride, Cl: -107.0; -104.5
ON=C(S)Cc1ccco1 + chlorine, ClCl ⇌ ON=C(S)C(Cl)c1ccco1 + hydrogen chloride, Cl: -106.0; -103.0
ON=C(S)Cc1ccco1 + nitric acid, O[N+](=O)[O-] ⇌ O=[N+]([O-])c1ccc(CC(S)=NO)o1 + water, O: -105.0; -98.0
ON=C(S)Cc1ccco1 + hydrogen, [H][H] ⇌ ONC(S)Cc1ccco1: -46.1; -10.6
CN(C)C[Si](C)(C)C1CCCC1 + chlorine, ClCl ⇌ CN(C)C(Cl)[Si](C)(C)C1CCCC1 + hydrogen chloride, Cl: -153.6; -153.7
CN(C)C[Si](C)(C)C1CCCC1 + chlorine, ClCl ⇌ CN(C)C[Si](C)(C)C1(Cl)CCCC1 + hydrogen chloride, Cl: -143.3; -140.4
O=S(=O)(Nc1ccccc1)c1ccc2ncccc2c1 + nitric acid, O[N+](=O)[O-] ⇌ O=[N+]([O-])c1ccnc2ccc(S(=O)(=O)Nc3ccccc3)cc12 + water, O: -100.3; -93.3
O=S(=O)(Nc1ccccc1)c1ccc2ncccc2c1 + nitric acid, O[N+](=O)[O-] ⇌ O=[N+]([O-])c1ccccc1NS(=O)(=O)c1ccc2ncccc2c1 + water, O: -123.5; -114.2
O=S(=O)(Nc1ccccc1)c1ccc2ncccc2c1 + chlorine, ClCl ⇌ O=S(=O)(Nc1cccc(Cl)c1)c1ccc2ncccc2c1 + hydrogen chloride, Cl: -121.3; -117.7
O=S(=O)(Nc1ccccc1)c1ccc2ncccc2c1 + chlorine, ClCl ⇌ O=S(=O)(Nc1ccccc1)c1cc2cccnc2cc1Cl + hydrogen chloride, Cl: -110.8; -107.0